**Isomers, calculated (isolated molecules, 298.15 K)**

C4H8F2 (±1.2 kJ/mol):

isomer: ΔH relative to the lowest isomer listed (kJ/mol)
FCCCCF: 42.1
CCCC(F)F: 0.0

C7H11FS2 (±0.8 kJ/mol):

C=C[C@@H](CF)S/C=C/SC: 2.6
C=C[C@@H](CF)S/C=C\SC: 0.0

C11H11F2NO (±3 kJ/mol):

COc1ccc([C@@H](C#N)CC(F)F)cc1: 35.4
Cc1ccc(CC(=O)/N=C/C(F)F)cc1: 19.4
N#Cc1ccc([C@@H](CO)CC(F)F)cc1: 0.0